**Effects of one substituent (computed, gas phase, 298.15 K, from a machine-learned potential, ±0.6 kcal/mol)**

Bond dissociation enthalpy

substituent: molecule | product | bond dissociation enthalpy (kcal/mol)
mercapto: O=C(O)C(S)Cc1cccs1 | [O]C(=O)C(S)Cc1cccs1 + [H] | 107.7
4-methoxyphenyl: COc1ccc(C(Cc2cccs2)C(=O)O)cc1 | COc1ccc(C(Cc2cccs2)C([O])=O)cc1 + [H] | 109.6
H: O=C(O)CCc1cccs1 | [O]C(=O)CCc1cccs1 + [H] | 110.0
chloromethyl: O=C(O)C(CCl)Cc1cccs1 | [O]C(=O)C(CCl)Cc1cccs1 + [H] | 110.3
trifluoromethyl: O=C(O)C(Cc1cccs1)C(F)(F)F | [O]C(=O)C(Cc1cccs1)C(F)(F)F + [H] | 111.1

Proton affinity

substituent: molecule | product | proton affinity (kcal/mol)
4-nitrophenyl: N=C(CC1CCC1)OCc1ccc([N+](=O)[O-])cc1 | N=C(CC1CCC1)[OH+]Cc1ccc([N+](=O)[O-])cc1 | 185.6
carboxy: N=C(CC1CCC1)OCC(=O)O | N=C(CC1CCC1)[OH+]CC(=O)O | 190.1
chloromethyl: N=C(CC1CCC1)OCCCl | N=C(CC1CCC1)[OH+]CCCl | 191.0
methoxycarbonyl: COC(=O)COC(=N)CC1CCC1 | COC(=O)C[OH+]C(=N)CC1CCC1 | 194.4
4-methoxyphenyl: COc1ccc(COC(=N)CC2CCC2)cc1 | COc1ccc(C[OH+]C(=N)CC2CCC2)cc1 | 197.2